Computed bonds broken and formed (gas phase, 298.15 K, bond dissociation enthalpies in kcal/mol, ±0.6 kcal/mol):

O=Cc1cccc(NC(=O)CCl)c1 + [H][H] -> O=CNc1cccc(C=O)c1 + CCl; broken C-C in O=Cc1cccc(NC(=O)CCl)c1 85.4, H-H in [H][H] 104.1; formed C-H in O=CNc1cccc(C=O)c1 94.3, C-H in CCl 99.1; ΔH 189.5 - 193.4 = -3.9 kcal/mol